Enthalpies of homolysis (computed, gas phase, 298.15 K, machine-learned potential, ±0.6 kcal/mol)

**CC(=O)c1cc(C(N)=O)ccc1S(C)(=O)=O**

bond,radicals formed,enthalpy of homolysis (kcal/mol)
C-S,CC(=O)c1cc(C(N)=O)ccc1[S](=O)=O + [CH3],73.3
C-S,CC(=O)c1[c]ccc(C(N)=O)c1 + C[S](=O)=O,78.3
C-C,[CH3] + CS(=O)(=O)c1ccc(C(N)=O)cc1[C]=O,86.1
C-H,[CH2]C(=O)c1cc(C(N)=O)ccc1S(C)(=O)=O + [H],96.5
C-C,C[C]=O + CS(=O)(=O)c1[c]cc(C(N)=O)cc1,96.6
C-N,CC(=O)c1cc([C]=O)ccc1S(C)(=O)=O + [NH2],99.3
C-C,CC(=O)c1c[c]ccc1S(C)(=O)=O + N[C]=O,100.1
C-H,[CH2]S(=O)(=O)c1ccc(C(N)=O)cc1C(C)=O + [H],104.3
N-H,CC(=O)c1cc(C([NH])=O)ccc1S(C)(=O)=O + [H],111.1
C-H,CC(=O)c1[c]c(C(N)=O)ccc1S(C)(=O)=O + [H],111.5
C-H,CC(=O)c1cc(C(N)=O)[c]cc1S(C)(=O)=O + [H],111.5
C-H,CC(=O)c1cc(C(N)=O)c[c]c1S(C)(=O)=O + [H],115.1

**CC(=O)c1cc(O)ccc1C(N)=O**

bond,radicals formed,enthalpy of homolysis (kcal/mol)
C-C,[CH3] + NC(=O)c1ccc(O)cc1[C]=O,82.5
O-H,CC(=O)c1cc([O])ccc1C(N)=O + [H],89.1
C-C,C[C]=O + NC(=O)c1[c]cc(O)cc1,91.7
C-H,[CH2]C(=O)c1cc(O)ccc1C(N)=O + [H],95.3
C-C,CC(=O)c1[c]ccc(O)c1 + N[C]=O,96.6
C-N,CC(=O)c1cc(O)ccc1[C]=O + [NH2],97.0
N-H,CC(=O)c1cc(O)ccc1C([NH])=O + [H],110.9
C-H,CC(=O)c1cc(O)c[c]c1C(N)=O + [H],111.2
C-O,CC(=O)c1c[c]ccc1C(N)=O + [OH],112.4
C-H,CC(=O)c1[c]c(O)ccc1C(N)=O + [H],112.7
C-H,CC(=O)c1cc(O)[c]cc1C(N)=O + [H],113.6

**CC(=O)c1ccc(C(N)=O)cc1C#N**

bond,radicals formed,enthalpy of homolysis (kcal/mol)
C-C,[CH3] + N#Cc1cc(C(N)=O)ccc1[C]=O,85.1
C-H,[CH2]C(=O)c1ccc(C(N)=O)cc1C#N + [H],95.4
C-C,C[C]=O + N#Cc1[c]ccc(C(N)=O)c1,96.1
C-N,CC(=O)c1ccc([C]=O)cc1C#N + [NH2],99.4
C-C,CC(=O)c1cc[c]cc1C#N + N[C]=O,100.1
N-H,CC(=O)c1ccc(C([NH])=O)cc1C#N + [H],111.1
C-H,CC(=O)c1c[c]c(C(N)=O)cc1C#N + [H],111.3
C-H,CC(=O)c1ccc(C(N)=O)[c]c1C#N + [H],112.5
C-H,CC(=O)c1[c]cc(C(N)=O)cc1C#N + [H],113.1
C-C,CC(=O)c1[c]cc(C(N)=O)cc1 + [C]#N,128.7

**CC(=O)c1ccc(CN)c(C#N)c1**

bond,radicals formed,enthalpy of homolysis (kcal/mol)
C-N,[CH2]c1ccc(C(C)=O)cc1C#N + [NH2],72.3
C-H,CC(=O)c1ccc([CH]N)c(C#N)c1 + [H],76.4
C-C,[CH3] + N#Cc1cc([C]=O)ccc1CN,85.7
C-H,[CH2]C(=O)c1ccc(CN)c(C#N)c1 + [H],96.6
C-C,C[C]=O + N#Cc1c[c]ccc1CN,98.2
C-C,CC(=O)c1cc[c]c(C#N)c1 + [CH2]N,98.6
N-H,CC(=O)c1ccc(C[NH])c(C#N)c1 + [H],101.6
C-H,CC(=O)c1[c]cc(CN)c(C#N)c1 + [H],112.3
C-H,CC(=O)c1c[c]c(CN)c(C#N)c1 + [H],113.2
C-H,CC(=O)c1[c]c(C#N)c(CN)cc1 + [H],113.3
C-C,CC(=O)c1c[c]c(CN)cc1 + [C]#N,133.7

**CC(=O)c1ccc(CO)c(C(C)(C)C)c1**

bond,radicals formed,enthalpy of homolysis (kcal/mol)
C-C,C[C](C)c1cc(C(C)=O)ccc1CO + [CH3],74.7
C-O,[CH2]c1ccc(C(C)=O)cc1C(C)(C)C + [OH],79.4
C-H,CC(=O)c1ccc([CH]O)c(C(C)(C)C)c1 + [H],81.1
C-C,[CH3] + CC(C)(C)c1cc([C]=O)ccc1CO,85.1
C-C,CC(=O)c1cc[c]c(C(C)(C)C)c1 + [CH2]O,92.3
C-C,CC(=O)c1c[c]c(CO)cc1 + C[C](C)C,93.2
C-H,[CH2]C(=O)c1ccc(CO)c(C(C)(C)C)c1 + [H],96.8
C-C,C[C]=O + CC(C)(C)c1c[c]ccc1CO,98.2
C-H,[CH2]C(C)(C)c1cc(C(C)=O)ccc1CO + [H],100.1
O-H,CC(=O)c1ccc(C[O])c(C(C)(C)C)c1 + [H],105.0
C-H,CC(=O)c1[c]c(C(C)(C)C)c(CO)cc1 + [H],109.2
C-H,CC(=O)c1[c]cc(CO)c(C(C)(C)C)c1 + [H],112.1
C-H,CC(=O)c1c[c]c(CO)c(C(C)(C)C)c1 + [H],112.7

**CC(=O)c1ccc(N)cc1C(C)C**

bond,radicals formed,enthalpy of homolysis (kcal/mol)
C-C,C[CH]c1cc(N)ccc1C(C)=O + [CH3],76.2
C-C,[CH3] + CC(C)c1cc(N)ccc1[C]=O,81.2
C-H,C[C](C)c1cc(N)ccc1C(C)=O + [H],89.7
N-H,CC(=O)c1ccc([NH])cc1C(C)C + [H],92.2
C-H,[CH2]C(=O)c1ccc(N)cc1C(C)C + [H],96.0
C-C,CC(=O)c1[c]cc(N)cc1 + C[CH]C,96.3
C-C,C[C]=O + CC(C)c1[c]ccc(N)c1,96.4
C-H,[CH2]C(C)c1cc(N)ccc1C(C)=O + [H],101.8
C-N,CC(=O)c1cc[c]cc1C(C)C + [NH2],105.5
C-H,CC(=O)c1[c]cc(N)cc1C(C)C + [H],110.5
C-H,CC(=O)c1ccc(N)[c]c1C(C)C + [H],111.8
C-H,CC(=O)c1c[c]c(N)cc1C(C)C + [H],113.6

**CC(=O)c1ccc(N)cc1Cl**

bond,radicals formed,enthalpy of homolysis (kcal/mol)
C-C,[CH3] + Nc1ccc([C]=O)c(Cl)c1,82.2
C-Cl,CC(=O)c1[c]cc(N)cc1 + [Cl],91.6
N-H,CC(=O)c1ccc([NH])cc1Cl + [H],93.0
C-H,[CH2]C(=O)c1ccc(N)cc1Cl + [H],95.6
C-C,C[C]=O + Nc1cc[c]c(Cl)c1,97.6
C-N,CC(=O)c1cc[c]cc1Cl + [NH2],106.1
C-H,CC(=O)c1c[c]c(N)cc1Cl + [H],113.9
C-H,CC(=O)c1[c]cc(N)cc1Cl + [H],114.4
C-H,CC(=O)c1ccc(N)[c]c1Cl + [H],114.9

**CC(=O)c1ccc([N+](=O)[O-])c(C(F)(F)F)c1**

bond,radicals formed,enthalpy of homolysis (kcal/mol)
C-N,CC(=O)c1cc[c]c(C(F)(F)F)c1 + O=[N+][O-],65.8
C-C,[CH3] + O=[C]c1ccc([N+](=O)[O-])c(C(F)(F)F)c1,86.7
C-H,[CH2]C(=O)c1ccc([N+](=O)[O-])c(C(F)(F)F)c1 + [H],96.6
C-C,C[C]=O + O=[N+]([O-])c1cc[c]cc1C(F)(F)F,97.7
C-C,CC(=O)c1c[c]c([N+](=O)[O-])cc1 + F[C](F)F,104.6
C-H,CC(=O)c1[c]cc([N+](=O)[O-])c(C(F)(F)F)c1 + [H],113.3
C-H,CC(=O)c1[c]c(C(F)(F)F)c([N+](=O)[O-])cc1 + [H],113.5
C-H,CC(=O)c1c[c]c([N+](=O)[O-])c(C(F)(F)F)c1 + [H],115.8
C-F,CC(=O)c1ccc([N+](=O)[O-])c([C](F)F)c1 + [F],117.8